**Acidities (calculated, gas phase, 298.15 K, from a machine-learned potential, ±2 kJ/mol)**

C=CC(O)CC(Br)C=C:

| ion formed | atom | deprotonation enthalpy (kJ/mol) |
| --- | --- | --- |
| C=CC([O-])CC(Br)C=C | O | 1515 |

CC(=O)NCOC(=O)C(O)C(N)=O:

| ion formed | atom | deprotonation enthalpy (kJ/mol) |
| --- | --- | --- |
| CC(=O)NCOC(=O)C(O)C([NH-])=O | N | 1412 |
| CC(=O)[N-]COC(=O)C(O)C(N)=O | N | 1424 |
| CC(=O)NCOC(=O)[C-](O)C(N)=O | C | 1433 |
| CC(=O)NCOC(=O)C([O-])C(N)=O | O | 1465 |
| [CH2-]C(=O)NCOC(=O)C(O)C(N)=O | C | 1481 |

C#Cc1cnc(SC)cn1:

| ion formed | atom | deprotonation enthalpy (kJ/mol) |
| --- | --- | --- |
| [C-]#Cc1cnc(SC)cn1 | C | 1523 |